# Calculated proton affinities (isolated molecules, 298.15 K, ±0.5 kcal/mol)

## CSC1CC(=O)N(Br)C1

ion formed: atom, proton affinity (kcal/mol)
- CSC1CC(=[OH+])N(Br)C1: O, 210.3
- C[SH+]C1CC(=O)N(Br)C1: S, 194.0

## C=CCC=CC=CN

- C=CCC=CC=C[NH3+]: N, 214.2

## ON=CN(Cc1ncn[nH]1)c1cc[nH]n1

- ON=CN(Cc1[nH]nc[nH+]1)c1cc[nH]n1: N, 228.6
- O[NH+]=CN(Cc1ncn[nH]1)c1cc[nH]n1: N, 225.7
- ON=CN(Cc1ncn[nH]1)c1cc[nH][nH+]1: N, 225.2
- ON=CN(Cc1nc[nH+][nH]1)c1cc[nH]n1: N, 218.4
- [OH2+]N=CN(Cc1ncn[nH]1)c1cc[nH]n1: O, 188.7

## CON1CCC(F)CC1=O

- CON1CCC(F)CC1=[OH+]: O, 217.4

## Clc1cc(-c2ccccc2)no1

- Clc1cc(-c2ccccc2)[nH+]o1: N, 208.4

## O=S(=O)(CCc1ccccc1)NCBr

- O=S(=[OH+])(CCc1ccccc1)NCBr: O, 193.0

## COCOC(=O)C(C)O

- COCOC(=[OH+])C(C)O: O, 203.9
- C[OH+]COC(=O)C(C)O: O, 191.6
- COC[OH+]C(=O)C(C)O: O, 183.6

## COC(=O)c1cccc(C(=O)O)n1

- COC(=O)c1cccc(C(=O)O)[nH+]1: N, 220.2
- COC(=[OH+])c1cccc(C(=O)O)n1: O, 205.3
- COC(=O)c1cccc(C(O)=[OH+])n1: O, 201.2